Bonds broken and formed, computed (isolated molecules, 298.15 K, bond dissociation enthalpies in kJ/mol, ±3 kJ/mol):

N#CC(N)(CN)Oc1ccccc1 + ammonia (N) -> NCN + N#CC(N)Oc1ccccc1: ΔH 55 kJ/mol
  broken: C-C in N#CC(N)(CN)Oc1ccccc1 308, N-H in ammonia (N) 449
  formed: C-N in NCN 342, C-H in N#CC(N)Oc1ccccc1 360

N#CC(N)(Cc1ccc(C(F)(F)F)cc1)C1CC1 + water (O) -> hydroxycyclopropane (OC1CC1) + N#CC(N)Cc1ccc(C(F)(F)F)cc1: ΔH 72 kJ/mol
  broken: C-C in N#CC(N)(Cc1ccc(C(F)(F)F)cc1)C1CC1 355, O-H in water (O) 496
  formed: C-O in hydroxycyclopropane (OC1CC1) 430, C-H in N#CC(N)Cc1ccc(C(F)(F)F)cc1 349

N#CC(N)(Cc1cccs1)Oc1ccccc1 + water (O) -> N#CC(N)(O)Cc1cccs1 + phenol (Oc1ccccc1): ΔH 4 kJ/mol
  broken: C-O in N#CC(N)(Cc1cccs1)Oc1ccccc1 221, O-H in water (O) 496
  formed: C-O in N#CC(N)(O)Cc1cccs1 346, O-H in phenol (Oc1ccccc1) 367